Tautomeric equilibria (calculated, gas phase, 298.15 K, ±0.018 eV):

tautomer A,tautomer B,ΔH (A to B) (eV),ΔG (A to B) (eV)
[O-][N+](O)=C1CCC(O)CC1,O=[N+]([O-])C1CCC(O)CC1,-0.520,-0.517
CC(O)=NC1CCCO1,CC(=O)NC1CCCO1,-0.387,-0.430
C=C(O)NC1CCCO1,CC(=O)NC1CCCO1,-1.023,-1.070